Proton affinities (calculated, isolated molecules, 298.15 K, ±0.02 eV):

CCCC(=NC)OC:

| ion formed | atom | proton affinity (eV) |
| --- | --- | --- |
| CCCC(=[NH+]C)OC | N | 10.122 |

CC(C=O)S(C)=O:

| ion formed | atom | proton affinity (eV) |
| --- | --- | --- |
| CC(C=O)S(C)=[OH+] | O | 9.212 |